Calculated geometry and vibrations (isolated molecules, Å, at the energy minimum):

C=CO[C@@H](C)/C=C/C(=C)C, C9H14O

24
C9H14O
C 1.743 0.848 2.196
C 0.579 1.393 2.552
O -0.676 0.979 2.256
C -0.814 -0.203 1.462
C -2.256 -0.640 1.635
C -0.496 0.078 0.026
C 0.295 -0.697 -0.726
C 0.582 -0.486 -2.142
C 1.393 -1.335 -2.790
C -0.039 0.692 -2.832
H 1.831 -0.020 1.563
H 2.648 1.316 2.548
H 0.537 2.281 3.167
H -0.141 -0.972 1.852
H -2.435 -1.559 1.081
H -2.925 0.132 1.258
H -2.474 -0.807 2.688
H -0.986 0.948 -0.395
H 0.776 -1.556 -0.266
H 1.626 -1.203 -3.837
H 1.837 -2.179 -2.280
H 0.259 1.624 -2.351
H -1.128 0.639 -2.789
H 0.263 0.730 -3.876

Frequencies (harmonic, cm-1): 38, 68, 109, 132, 170, 199, 215, 220, 243, 292, 366, 388, 418, 497, 526, 565, 621, 710, 716, 831, 845, 863, 876, 910, 938, 992, 994, 997, 1007, 1038, 1068, 1090, 1147, 1181, 1236, 1269, 1321, 1346, 1349, 1368, 1378, 1412, 1416, 1448, 1451, 1490, 1493, 1503, 1506, 1664, 1679, 1706, 3028, 3036, 3048, 3099, 3129, 3132, 3133, 3138, 3146, 3162, 3183, 3202, 3238, 3280
Zero-point energy: 545.8 kJ/mol
Entropy at 298.15 K (vibrations below 60 cm^-1 counted as 60): 440.9 J/(mol K)
Rotational constants (GHz): 2.003, 0.700, 0.608

CCO[C@@H]1CO[C@@]2(C=O)[C@@H]([C@@H]1Br)[C@@H]2C(=O)OC/C=N\O, C12H16BrNO6

36
C12H16BrNO6
C 4.730 0.849 -3.277
C 3.617 1.110 -2.294
O 3.283 -0.126 -1.678
C 2.369 -0.009 -0.628
C 2.262 -1.373 0.023
O 1.600 -1.275 1.276
C 0.383 -0.606 1.251
C 0.003 -0.183 2.626
O -1.018 0.411 2.873
C -0.009 0.299 0.093
C 0.986 0.515 -1.026
Br 0.386 -0.306 -2.696
C -0.704 -1.011 0.287
C -2.128 -1.090 0.738
O -2.581 -2.027 1.341
O -2.841 -0.022 0.352
C -4.212 -0.032 0.771
C -4.324 0.325 2.220
N -5.429 0.525 2.821
O -6.502 0.346 1.926
H 5.012 1.773 -3.778
H 4.404 0.132 -4.028
H 5.602 0.447 -2.767
H 2.743 1.521 -2.808
H 3.930 1.825 -1.523
H 2.745 0.696 0.130
H 1.753 -2.074 -0.644
H 3.255 -1.755 0.236
H 0.733 -0.453 3.405
H -0.597 1.159 0.384
H 1.035 1.572 -1.264
H -0.431 -1.820 -0.378
H -4.709 0.711 0.154
H -4.657 -1.007 0.582
H -3.428 0.437 2.816
H -7.263 0.516 2.483

Frequencies (harmonic, cm-1): 24, 30, 47, 54, 59, 77, 89, 97, 106, 121, 142, 149, 175, 188, 194, 245, 248, 272, 289, 314, 323, 368, 387, 388, 430, 478, 486, 497, 525, 549, 598, 641, 683, 696, 718, 762, 771, 829, 847, 858, 896, 909, 921, 922, 974, 1015, 1041, 1046, 1049, 1056, 1075, 1088, 1097, 1108, 1129, 1139, 1182, 1183, 1201, 1217, 1232, 1257, 1279, 1287, 1296, 1313, 1318, 1320, 1330, 1351, 1356, 1376, 1406, 1409, 1413, 1420, 1447, 1466, 1475, 1493, 1509, 1521, 1528, 1717, 1774, 1796, 2955, 2990, 2993, 3037, 3042, 3052, 3085, 3125, 3134, 3140, 3145, 3146, 3173, 3180, 3208, 3852
Zero-point energy: 737.8 kJ/mol
Entropy at 298.15 K (vibrations below 60 cm^-1 counted as 60): 634.4 J/(mol K)
Rotational constants (GHz): 0.583, 0.134, 0.119

CCO[C@@H]1CO[C@@]2(C=O)[C@@H]([C@@H]1Br)[C@H]2C(=O)OC/C=N\O, C12H16BrNO6

36
C12H16BrNO6
C -3.317 1.242 3.703
C -2.007 0.586 3.348
O -1.436 1.315 2.272
C -0.139 0.918 1.937
C 0.364 1.909 0.910
O 1.757 1.732 0.652
C 2.231 0.437 0.543
C 3.661 0.372 0.965
O 4.308 -0.647 0.950
C 1.368 -0.762 0.868
C -0.016 -0.522 1.428
Br -1.458 -0.980 0.193
C 1.832 -0.520 -0.556
C 0.959 -0.137 -1.699
O 0.468 0.938 -1.916
O 0.833 -1.190 -2.526
C -0.017 -0.955 -3.654
C -0.020 -2.215 -4.451
N -0.666 -2.380 -5.536
O -1.367 -1.207 -5.859
H -3.798 0.705 4.519
H -3.983 1.236 2.842
H -3.156 2.273 4.010
H -2.171 -0.455 3.053
H -1.316 0.597 4.200
H 0.515 0.967 2.822
H -0.208 1.824 -0.012
H 0.266 2.915 1.306
H 4.081 1.334 1.297
H 1.903 -1.580 1.331
H -0.170 -1.216 2.248
H 2.615 -1.210 -0.842
H 0.354 -0.115 -4.240
H -1.021 -0.698 -3.315
H 0.555 -3.065 -4.111
H -1.804 -1.445 -6.679

Frequencies (harmonic, cm-1): 16, 32, 35, 54, 71, 72, 88, 98, 106, 130, 137, 161, 173, 179, 190, 198, 238, 254, 268, 309, 348, 371, 374, 389, 413, 476, 505, 516, 532, 561, 595, 653, 699, 709, 713, 765, 797, 826, 829, 835, 869, 913, 927, 933, 999, 1011, 1029, 1042, 1055, 1068, 1079, 1108, 1116, 1119, 1131, 1144, 1183, 1184, 1202, 1218, 1231, 1243, 1248, 1272, 1288, 1304, 1313, 1318, 1355, 1356, 1374, 1391, 1404, 1407, 1412, 1425, 1448, 1467, 1490, 1492, 1509, 1528, 1528, 1721, 1773, 1801, 2946, 2982, 2991, 3038, 3052, 3065, 3091, 3110, 3119, 3133, 3140, 3151, 3165, 3175, 3205, 3848
Zero-point energy: 737.8 kJ/mol
Entropy at 298.15 K (vibrations below 60 cm^-1 counted as 60): 635.4 J/(mol K)
Rotational constants (GHz): 0.358, 0.187, 0.140

CCO[C@@H]1CO[C@@]2(C=O)[C@@H]([C@H]1Br)[C@@H]2C(=O)OC/C=N\O, C12H16BrNO6

36
C12H16BrNO6
C -3.800 -0.750 -2.174
C -2.484 -1.210 -2.748
O -1.633 -1.566 -1.666
C -0.347 -1.975 -2.081
C 0.233 -2.886 -1.018
O 0.294 -2.246 0.249
C 0.996 -1.048 0.267
C 2.154 -1.061 1.199
O 2.802 -0.078 1.467
C 1.075 -0.193 -0.982
C 0.557 -0.753 -2.275
Br 2.084 -1.295 -3.378
C 0.165 0.216 0.125
C 0.504 1.457 0.886
O 1.059 2.421 0.429
O 0.061 1.369 2.150
C 0.325 2.520 2.963
C 1.763 2.562 3.374
N 2.231 3.366 4.243
O 1.204 4.198 4.731
H -3.657 0.126 -1.545
H -4.247 -1.539 -1.574
H -4.487 -0.490 -2.978
H -2.621 -2.080 -3.398
H -2.027 -0.415 -3.347
H -0.407 -2.529 -3.023
H 1.225 -3.220 -1.333
H -0.414 -3.747 -0.878
H 2.373 -2.048 1.637
H 1.969 0.414 -1.049
H 0.061 0.013 -2.865
H -0.890 -0.007 0.040
H -0.318 2.418 3.832
H 0.057 3.429 2.426
H 2.472 1.880 2.925
H 1.669 4.744 5.368

Frequencies (harmonic, cm-1): 25, 31, 40, 54, 62, 68, 84, 93, 97, 109, 130, 152, 162, 189, 225, 243, 252, 256, 283, 296, 311, 381, 386, 389, 399, 463, 477, 497, 509, 548, 633, 654, 700, 729, 758, 776, 811, 823, 847, 850, 887, 915, 920, 933, 956, 993, 1029, 1039, 1047, 1048, 1082, 1092, 1099, 1100, 1123, 1143, 1160, 1166, 1190, 1197, 1209, 1251, 1276, 1293, 1295, 1312, 1315, 1333, 1336, 1355, 1369, 1382, 1405, 1410, 1411, 1418, 1446, 1472, 1482, 1493, 1498, 1508, 1533, 1717, 1770, 1800, 2970, 2998, 3030, 3035, 3041, 3052, 3081, 3120, 3133, 3138, 3139, 3145, 3170, 3188, 3201, 3851
Zero-point energy: 737.5 kJ/mol
Entropy at 298.15 K (vibrations below 60 cm^-1 counted as 60): 639.8 J/(mol K)
Rotational constants (GHz): 0.428, 0.140, 0.122

CC(C)(C)[C@@H]1Cc2ccccc2S1, C12H16S

29
C12H16S
C -2.512 0.929 0.094
C -1.721 0.100 1.104
C -2.524 -1.150 1.462
C -1.502 0.925 2.373
C -0.344 -0.329 0.573
C 0.635 0.797 0.224
C 1.636 0.224 -0.740
C 2.904 0.713 -1.018
C 3.685 0.097 -1.995
C 3.192 -1.002 -2.692
C 1.925 -1.509 -2.415
C 1.159 -0.890 -1.435
S -0.455 -1.371 -0.939
H -3.477 1.199 0.525
H -2.691 0.371 -0.824
H -1.998 1.854 -0.167
H -2.707 -1.771 0.584
H -3.490 -0.870 1.882
H -1.994 -1.755 2.200
H -2.461 1.166 2.832
H -0.910 0.370 3.103
H -0.989 1.862 2.158
H 0.119 -0.964 1.334
H 0.104 1.620 -0.261
H 1.110 1.189 1.122
H 3.284 1.571 -0.479
H 4.675 0.471 -2.210
H 3.800 -1.477 -3.449
H 1.549 -2.372 -2.946

Frequencies (harmonic, cm-1): 48, 61, 142, 166, 218, 223, 259, 264, 278, 301, 308, 367, 376, 418, 428, 479, 490, 500, 532, 601, 688, 713, 722, 755, 792, 840, 874, 944, 945, 952, 958, 963, 971, 992, 1031, 1045, 1053, 1078, 1095, 1146, 1172, 1183, 1204, 1227, 1250, 1274, 1284, 1303, 1310, 1344, 1376, 1401, 1406, 1432, 1476, 1484, 1488, 1490, 1494, 1503, 1510, 1514, 1524, 1622, 1639, 3020, 3024, 3027, 3032, 3038, 3093, 3100, 3104, 3105, 3108, 3112, 3123, 3175, 3185, 3197, 3208
Zero-point energy: 655.4 kJ/mol
Entropy at 298.15 K (vibrations below 60 cm^-1 counted as 60): 456.7 J/(mol K)
Rotational constants (GHz): 1.719, 0.437, 0.379

COc1ccc([C@@H]2CC[C@H]2C2CC2)cc1, C14H18O

33
C14H18O
C 2.420 -3.430 3.219
O 2.274 -3.334 1.817
C 1.366 -2.430 1.356
C 1.234 -2.354 -0.032
C 0.333 -1.470 -0.596
C -0.465 -0.636 0.197
C -1.433 0.325 -0.416
C -2.430 -0.141 -1.505
C -2.267 1.237 -2.181
C -0.929 1.394 -1.424
C -0.517 2.731 -0.902
C 0.910 2.945 -0.481
C 0.384 3.606 -1.727
C -0.315 -0.725 1.575
C 0.590 -1.610 2.165
H 2.756 -2.484 3.647
H 1.485 -3.730 3.694
H 3.174 -4.192 3.390
H 1.846 -3.001 -0.646
H 0.247 -1.430 -1.675
H -1.986 0.837 0.377
H -1.996 -0.935 -2.113
H -3.422 -0.445 -1.180
H -3.003 1.949 -1.807
H -2.248 1.281 -3.268
H -0.116 0.965 -2.018
H -1.272 3.241 -0.314
H 1.587 2.112 -0.600
H 1.103 3.570 0.377
H 0.713 3.216 -2.680
H 0.223 4.673 -1.703
H -0.917 -0.091 2.214
H 0.670 -1.646 3.241

Frequencies (harmonic, cm-1): 25, 44, 65, 82, 111, 152, 163, 208, 240, 268, 278, 331, 361, 398, 425, 467, 479, 545, 557, 604, 648, 729, 741, 775, 808, 820, 823, 831, 845, 897, 921, 926, 937, 950, 972, 977, 998, 1022, 1030, 1048, 1072, 1085, 1098, 1112, 1130, 1134, 1182, 1183, 1196, 1201, 1213, 1219, 1222, 1241, 1249, 1256, 1261, 1274, 1287, 1317, 1330, 1337, 1394, 1446, 1456, 1474, 1480, 1488, 1506, 1508, 1518, 1518, 1555, 1628, 1664, 3019, 3026, 3041, 3057, 3064, 3086, 3114, 3127, 3140, 3141, 3147, 3156, 3170, 3171, 3202, 3217, 3226, 3239
Zero-point energy: 754.1 kJ/mol
Entropy at 298.15 K (vibrations below 60 cm^-1 counted as 60): 495.2 J/(mol K)
Rotational constants (GHz): 1.199, 0.297, 0.267